Deprotonation enthalpies of CC(=O)C1CC(C(N)=O)OC1=O, computed (isolated molecules, 298.15 K, from a machine-learned potential, ±0.02 eV)

{"ion_formed": "CC(=O)[C-]1CC(C(N)=O)OC1=O", "atom": "C", "deprotonation_enthalpy_ev": 14.397}
{"ion_formed": "[CH2-]C(=O)C1CC(C(N)=O)OC1=O", "atom": "C", "deprotonation_enthalpy_ev": 14.891}
{"ion_formed": "CC(=O)C1CC(C([NH-])=O)OC1=O", "atom": "N", "deprotonation_enthalpy_ev": 14.933}
{"ion_formed": "CC(=O)C1C[C-](C(N)=O)OC1=O", "atom": "C", "deprotonation_enthalpy_ev": 15.757}